## Conformers, computed (gas phase, atoms numbered as in the SMILES, hydrogens last, from a machine-learned potential, ±0.4 kJ/mol)

### O=C(O)n1cc(C#Cc2nnno2)c(F)c1Cl

conformer,shape,relative energy (kJ/mol)
1,O1-C2-O3-H18 0°; O1-C2-N4-C5 180°,0.0
2,O1-C2-O3-H18 0°; O1-C2-N4-C5 -1°,0.5
3,O1-C2-O3-H18 180°; O1-C2-N4-C5 0°,12.0

19
O=C(O)n1cc(C#Cc2nnno2)c(F)c1Cl conformer 1, 0.0 kJ/mol
O -4.343 -1.851 -0.096
C -3.566 -0.998 0.210
O -3.871 0.124 0.877
N -2.196 -1.019 -0.074
C -1.304 -0.026 0.281
C -0.056 -0.380 -0.159
C 1.138 0.359 -0.014
C 2.165 0.985 0.096
C 3.353 1.732 0.219
N 3.502 2.888 0.800
N 4.838 3.166 0.627
N 5.435 2.265 0.003
O 4.481 1.260 -0.303
C -0.204 -1.644 -0.809
F 0.774 -2.325 -1.374
C -1.506 -2.027 -0.756
Cl -2.188 -3.436 -1.388
H -4.819 0.083 1.045
H -1.632 0.845 0.814

19
O=C(O)n1cc(C#Cc2nnno2)c(F)c1Cl conformer 2, 0.5 kJ/mol
O 3.256 0.875 2.255
C 3.349 0.923 1.062
O 4.448 1.236 0.383
N 2.266 0.643 0.216
C 1.053 0.280 0.763
C 0.159 0.056 -0.249
C -1.191 -0.333 -0.123
C -2.349 -0.665 -0.031
C -3.698 -1.056 0.085
N -4.370 -1.264 1.180
N -5.619 -1.621 0.730
N -5.692 -1.628 -0.517
O -4.418 -1.252 -1.016
C 0.869 0.296 -1.466
F 0.355 0.190 -2.676
C 2.149 0.652 -1.181
Cl 3.361 1.040 -2.292
H 5.127 1.413 1.045
H 0.945 0.215 1.830

19
O=C(O)n1cc(C#Cc2nnno2)c(F)c1Cl conformer 3, 12.0 kJ/mol
O -0.820 -2.559 3.074
C -0.623 -3.044 2.004
O -0.660 -4.348 1.776
N -0.329 -2.210 0.882
C -0.279 -0.846 1.051
C 0.026 -0.252 -0.148
C 0.167 1.128 -0.407
C 0.293 2.303 -0.656
C 0.435 3.677 -0.934
N 0.851 4.220 -2.042
N 0.798 5.569 -1.779
N 0.390 5.814 -0.625
O 0.125 4.569 0.002
C 0.168 -1.314 -1.090
F 0.459 -1.174 -2.368
C -0.050 -2.496 -0.456
Cl -0.004 -4.047 -1.154
H -0.480 -4.568 0.852
H -0.465 -0.423 2.020

### CC(=O)c1cc([N+](=O)[O-])nc(C=O)n1

conformer,shape,relative energy (kJ/mol)
1,C1-C2-C4-C5 -179°; C5-C6-N7-O8 2°; N10-C11-C12-O13 180°,0.0
2,C1-C2-C4-C5 -180°; C5-C6-N7-O8 180°; N10-C11-C12-O13 0°,4.1
3,C1-C2-C4-C5 1°; C5-C6-N7-O8 0°; N10-C11-C12-O13 -1°,23.0
4,C1-C2-C4-C5 19°; C5-C6-N7-O8 180°; N10-C11-C12-O13 -177°,25.5

19
CC(=O)c1cc([N+](=O)[O-])nc(C=O)n1 conformer 1, 0.0 kJ/mol
C 0.311 1.536 -2.698
C 0.981 1.455 -1.364
O 1.953 2.104 -1.051
C 0.398 0.496 -0.349
C 0.981 0.393 0.915
C 0.372 -0.513 1.755
N 0.911 -0.706 3.132
O 1.866 -0.004 3.432
O 0.371 -1.531 3.838
N -0.675 -1.246 1.440
C -1.147 -1.061 0.207
C -2.344 -1.900 -0.144
O -2.892 -1.851 -1.212
N -0.662 -0.223 -0.709
H 0.311 0.556 -3.174
H 0.831 2.262 -3.313
H -0.735 1.814 -2.573
H 1.838 0.981 1.197
H -2.668 -2.564 0.671

19
CC(=O)c1cc([N+](=O)[O-])nc(C=O)n1 conformer 2, 4.1 kJ/mol
C -1.633 -2.379 1.152
C -0.543 -2.133 0.157
O -0.016 -3.005 -0.495
C -0.081 -0.706 -0.039
C 0.928 -0.432 -0.956
C 1.268 0.905 -1.056
N 2.340 1.307 -2.015
O 2.617 2.483 -2.089
O 2.850 0.394 -2.650
N 0.721 1.878 -0.368
C -0.234 1.497 0.481
C -0.914 2.553 1.310
O -0.638 3.720 1.252
N -0.666 0.253 0.682
H -1.332 -2.016 2.134
H -1.847 -3.442 1.185
H -2.524 -1.818 0.873
H 1.398 -1.208 -1.536
H -1.693 2.150 1.976

19
CC(=O)c1cc([N+](=O)[O-])nc(C=O)n1 conformer 3, 23.0 kJ/mol
C 2.727 1.160 -0.824
C 2.228 0.033 0.039
O 2.966 -0.710 0.635
C 0.725 -0.157 0.146
C -0.171 0.652 -0.541
C -1.510 0.352 -0.340
N -2.539 1.177 -1.043
O -2.103 2.074 -1.753
O -3.703 0.903 -0.861
N -1.962 -0.605 0.423
C -1.010 -1.323 1.035
C -1.438 -2.453 1.932
O -2.588 -2.733 2.137
N 0.302 -1.148 0.937
H 2.387 1.036 -1.852
H 3.811 1.165 -0.796
H 2.346 2.116 -0.463
H 0.124 1.458 -1.191
H -0.593 -2.996 2.379

19
CC(=O)c1cc([N+](=O)[O-])nc(C=O)n1 conformer 4, 25.5 kJ/mol
C -2.026 -1.829 -1.441
C -1.148 -0.665 -1.813
O -1.084 -0.220 -2.930
C -0.304 -0.046 -0.712
C -0.020 -0.738 0.465
C 0.796 -0.067 1.357
N 1.176 -0.738 2.633
O 1.892 -0.132 3.399
O 0.723 -1.863 2.797
N 1.274 1.139 1.172
C 0.916 1.715 0.018
C 1.452 3.110 -0.172
O 1.193 3.794 -1.124
N 0.162 1.183 -0.936
H -2.649 -2.081 -2.292
H -2.648 -1.587 -0.579
H -1.416 -2.694 -1.177
H -0.388 -1.726 0.682
H 2.100 3.443 0.653

### CC(C)[C@@H]1CC[C@@H](N)CN1

conformer,shape,relative energy (kJ/mol)
1,C1-C2-C4-C5 -180°; C6-C7-N8-H24 -180°; C2 on C4 equatorial; N8 on C7 equatorial,0.0
2,C1-C2-C4-C5 -57°; C6-C7-N8-H24 -174°; C2 on C4 equatorial; N8 on C7 equatorial,0.2
3,C1-C2-C4-C5 -175°; C6-C7-N8-H24 179°; C2 on C4 equatorial; N8 on C7 equatorial,2.8
4,C1-C2-C4-C5 70°; C6-C7-N8-H24 179°; C2 on C4 equatorial; N8 on C7 equatorial,3.5
5,C1-C2-C4-C5 70°; C6-C7-N8-H24 57°; C2 on C4 equatorial; N8 on C7 equatorial,4.4

### FC(F)(F)c1ccc2ccc(S)cc2n1

conformer,shape,relative energy (kJ/mol)
1,F1-C2-C5-C6 70°; C10-C11-S12-H20 180°,0.0
2,F1-C2-C5-C6 -166°; C10-C11-S12-H20 -3°,1.5

### C=CCCO[SiH2]CCl

conformer,shape,relative energy (kJ/mol)
1,C1-C2-C3-C4 120°; C2-C3-C4-O5 64°; C3-C4-O5-Si6 -150°; C4-O5-Si6-C7 -80°; O5-Si6-C7-Cl8 63°,0.0
2,C1-C2-C3-C4 119°; C2-C3-C4-O5 61°; C3-C4-O5-Si6 163°; C4-O5-Si6-C7 75°; O5-Si6-C7-Cl8 -67°,0.7
3,C1-C2-C3-C4 114°; C2-C3-C4-O5 174°; C3-C4-O5-Si6 144°; C4-O5-Si6-C7 78°; O5-Si6-C7-Cl8 -63°,0.8
4,C1-C2-C3-C4 -115°; C2-C3-C4-O5 -176°; C3-C4-O5-Si6 -180°; C4-O5-Si6-C7 179°; O5-Si6-C7-Cl8 180°,1.2
5,C1-C2-C3-C4 -119°; C2-C3-C4-O5 -63°; C3-C4-O5-Si6 148°; C4-O5-Si6-C7 77°; O5-Si6-C7-Cl8 180°,1.5

19
C=CCCO[SiH2]CCl conformer 1, 0.0 kJ/mol
C -1.015 -3.210 -0.939
C -0.181 -2.173 -0.891
C -0.414 -0.873 -1.594
C -0.482 0.303 -0.638
O 0.781 0.453 0.006
Si 0.989 1.045 1.508
C 0.932 2.918 1.539
Cl -0.691 3.467 1.001
H -0.806 -4.127 -0.407
H -1.929 -3.170 -1.518
H 0.727 -2.246 -0.304
H 0.395 -0.681 -2.303
H -1.347 -0.918 -2.158
H -1.265 0.139 0.108
H -0.715 1.221 -1.179
H -0.064 0.546 2.415
H 2.331 0.623 1.947
H 1.660 3.365 0.867
H 1.092 3.318 2.539

19
C=CCCO[SiH2]CCl conformer 2, 0.7 kJ/mol
C -1.705 2.512 1.605
C -1.551 1.254 1.195
C -1.688 0.815 -0.229
C -0.403 0.219 -0.773
O -0.067 -0.933 -0.002
Si 0.980 -2.091 -0.462
C 2.765 -1.537 -0.316
Cl 3.090 -0.231 -1.505
H -1.584 2.785 2.643
H -1.958 3.302 0.910
H -1.296 0.483 1.911
H -1.967 1.666 -0.854
H -2.476 0.063 -0.317
H 0.407 0.946 -0.709
H -0.529 -0.063 -1.822
H 0.779 -3.223 0.457
H 0.750 -2.483 -1.867
H 2.995 -1.138 0.669
H 3.460 -2.346 -0.533

19
C=CCCO[SiH2]CCl conformer 3, 0.8 kJ/mol
C 0.467 0.623 3.587
C 0.246 1.223 2.419
C 0.933 0.861 1.140
C -0.049 0.294 0.132
O 0.616 0.098 -1.111
Si 0.320 -1.139 -2.127
C -1.246 -0.878 -3.123
Cl -2.652 -0.820 -2.008
H 1.191 -0.176 3.677
H -0.063 0.917 4.482
H -0.489 2.020 2.366
H 1.721 0.131 1.328
H 1.398 1.743 0.696
H -0.461 -0.650 0.499
H -0.883 0.982 -0.018
H 0.163 -2.401 -1.376
H 1.454 -1.201 -3.065
H -1.427 -1.689 -3.826
H -1.237 0.061 -3.673

19
C=CCCO[SiH2]CCl conformer 4, 1.2 kJ/mol
C 2.533 0.531 -2.862
C 2.368 0.045 -1.632
C 1.085 -0.526 -1.117
C 0.521 0.319 0.010
O -0.648 -0.307 0.521
Si -1.518 0.336 1.748
C -2.960 -0.817 2.021
Cl -3.927 -0.133 3.369
H 1.722 0.521 -3.579
H 3.478 0.942 -3.184
H 3.203 0.070 -0.939
H 0.349 -0.589 -1.918
H 1.244 -1.535 -0.732
H 1.265 0.427 0.806
H 0.278 1.319 -0.362
H -0.712 0.423 2.982
H -2.017 1.680 1.398
H -2.654 -1.817 2.314
H -3.612 -0.887 1.155

### O=S(=O)(CCCc1cnnc(Cl)n1)Nc1cccnn1

conformer,shape,relative energy (kJ/mol)
1,O1-S2-C4-C5 -80°; S2-C4-C5-C6 -62°; C4-C5-C6-C7 -44°; C5-C6-C7-C8 139°; O1-S2-N14-C15 -172°,0.0
2,O1-S2-C4-C5 -56°; S2-C4-C5-C6 170°; C4-C5-C6-C7 67°; C5-C6-C7-C8 -175°; O1-S2-N14-C15 169°,7.8
3,O1-S2-C4-C5 168°; S2-C4-C5-C6 62°; C4-C5-C6-C7 52°; C5-C6-C7-C8 -146°; O1-S2-N14-C15 37°,10.7
4,O1-S2-C4-C5 -178°; S2-C4-C5-C6 154°; C4-C5-C6-C7 -68°; C5-C6-C7-C8 127°; O1-S2-N14-C15 39°,11.0
5,O1-S2-C4-C5 -168°; S2-C4-C5-C6 -61°; C4-C5-C6-C7 -52°; C5-C6-C7-C8 -36°; O1-S2-N14-C15 -39°,13.8